Calculated proton affinities of NC(=O)C1CCN(F)C(=O)C1 (isolated molecules, 298.15 K, ±2 kJ/mol)

ion formed: atom | proton affinity (kJ/mol)
- NC(=O)C1CCN(F)C(=[OH+])C1: O | 899
- NC(=[OH+])C1CCN(F)C(=O)C1: O | 865